Computed electron affinities of radicals (isolated molecules, 298.15 K, ±0.7 kcal/mol)

radical,anion,electron affinity (kcal/mol)
[CH2]C(=O)C(CN(C)C)(c1ccccn1)c1nnns1,[CH2-]C(=O)C(CN(C)C)(c1ccccn1)c1nnns1,60.5